Bond lengths and angles, computed (gas phase, atoms numbered as in the SMILES, hydrogens last)

C[S@@](=O)c1ccc(N)[nH]1:

{"bond": "C1-S2", "length_angstrom": 1.799}
{"bond": "S2=O3", "length_angstrom": 1.488}
{"bond": "S2-C4", "length_angstrom": 1.759}
{"bond": "C4:C5", "length_angstrom": 1.373}
{"bond": "C5:C6", "length_angstrom": 1.423}
{"bond": "C6:C7", "length_angstrom": 1.379}
{"bond": "C7-N8", "length_angstrom": 1.403}
{"bond": "C7:N9", "length_angstrom": 1.362}
{"bond": "N9:C4", "length_angstrom": 1.370}
{"bond": "C1-H10", "length_angstrom": 1.088}
{"bond": "C1-H11", "length_angstrom": 1.088}
{"bond": "C1-H12", "length_angstrom": 1.088}
{"bond": "C5-H13", "length_angstrom": 1.076}
{"bond": "C6-H14", "length_angstrom": 1.076}
{"bond": "N8-H15", "length_angstrom": 1.008}
{"bond": "N8-H16", "length_angstrom": 1.011}
{"bond": "N9-H17", "length_angstrom": 1.008}

{"angle": "C1-S2-O3", "value_degrees": 105.6}
{"angle": "C1-S2-C4", "value_degrees": 97.8}
{"angle": "O3-S2-C4", "value_degrees": 104.5}
{"angle": "S2-C4-C5", "value_degrees": 134.2}
{"angle": "S2-C4-N9", "value_degrees": 117.2}
{"angle": "C5-C4-N9", "value_degrees": 108.6}
{"angle": "C4-C5-C6", "value_degrees": 106.7}
{"angle": "C5-C6-C7", "value_degrees": 107.4}
{"angle": "C6-C7-N8", "value_degrees": 132.2}
{"angle": "C6-C7-N9", "value_degrees": 108.1}
{"angle": "N8-C7-N9", "value_degrees": 119.6}
{"angle": "C7-N9-C4", "value_degrees": 109.3}

C[S@@](=O)c1ccc(O)[nH]1:

{"bond": "C1-S2", "length_angstrom": 1.800}
{"bond": "S2=O3", "length_angstrom": 1.488}
{"bond": "S2-C4", "length_angstrom": 1.754}
{"bond": "C4:C5", "length_angstrom": 1.371}
{"bond": "C5:C6", "length_angstrom": 1.426}
{"bond": "C6:C7", "length_angstrom": 1.375}
{"bond": "C7-O8", "length_angstrom": 1.352}
{"bond": "C7:N9", "length_angstrom": 1.354}
{"bond": "N9:C4", "length_angstrom": 1.377}
{"bond": "C1-H10", "length_angstrom": 1.088}
{"bond": "C1-H11", "length_angstrom": 1.088}
{"bond": "C1-H12", "length_angstrom": 1.088}
{"bond": "C5-H13", "length_angstrom": 1.076}
{"bond": "C6-H14", "length_angstrom": 1.076}
{"bond": "O8-H15", "length_angstrom": 0.959}
{"bond": "N9-H16", "length_angstrom": 1.008}

{"angle": "C1-S2-O3", "value_degrees": 105.3}
{"angle": "C1-S2-C4", "value_degrees": 97.9}
{"angle": "O3-S2-C4", "value_degrees": 104.7}
{"angle": "S2-C4-C5", "value_degrees": 133.9}
{"angle": "S2-C4-N9", "value_degrees": 117.6}
{"angle": "C5-C4-N9", "value_degrees": 108.5}
{"angle": "C4-C5-C6", "value_degrees": 107.1}
{"angle": "C5-C6-C7", "value_degrees": 106.4}
{"angle": "C6-C7-O8", "value_degrees": 132.9}
{"angle": "C6-C7-N9", "value_degrees": 109.5}
{"angle": "O8-C7-N9", "value_degrees": 117.6}
{"angle": "C7-N9-C4", "value_degrees": 108.5}

C[S@](=O)c1ccc([S@@](C)=O)[nH]1:

{"bond": "C1-S2", "length_angstrom": 1.799}
{"bond": "S2=O3", "length_angstrom": 1.483}
{"bond": "S2-C4", "length_angstrom": 1.769}
{"bond": "C4:C5", "length_angstrom": 1.380}
{"bond": "C5:C6", "length_angstrom": 1.418}
{"bond": "C6:C7", "length_angstrom": 1.380}
{"bond": "C7-S8", "length_angstrom": 1.769}
{"bond": "S8-C9", "length_angstrom": 1.799}
{"bond": "S8=O10", "length_angstrom": 1.484}
{"bond": "C7:N11", "length_angstrom": 1.360}
{"bond": "N11:C4", "length_angstrom": 1.361}
{"bond": "C1-H12", "length_angstrom": 1.088}
{"bond": "C1-H13", "length_angstrom": 1.088}
{"bond": "C1-H14", "length_angstrom": 1.088}
{"bond": "C5-H15", "length_angstrom": 1.076}
{"bond": "C6-H16", "length_angstrom": 1.076}
{"bond": "C9-H17", "length_angstrom": 1.088}
{"bond": "C9-H18", "length_angstrom": 1.088}
{"bond": "C9-H19", "length_angstrom": 1.088}
{"bond": "N11-H20", "length_angstrom": 1.012}

{"angle": "C1-S2-O3", "value_degrees": 106.2}
{"angle": "C1-S2-C4", "value_degrees": 97.0}
{"angle": "O3-S2-C4", "value_degrees": 104.7}
{"angle": "S2-C4-C5", "value_degrees": 133.3}
{"angle": "S2-C4-N11", "value_degrees": 117.7}
{"angle": "C5-C4-N11", "value_degrees": 108.9}
{"angle": "C4-C5-C6", "value_degrees": 106.7}
{"angle": "C5-C6-C7", "value_degrees": 106.7}
{"angle": "C6-C7-S8", "value_degrees": 133.4}
{"angle": "C6-C7-N11", "value_degrees": 108.9}
{"angle": "S8-C7-N11", "value_degrees": 117.6}
{"angle": "C7-S8-C9", "value_degrees": 97.0}
{"angle": "C7-S8-O10", "value_degrees": 104.6}
{"angle": "C9-S8-O10", "value_degrees": 106.2}